Bond dissociation enthalpies, computed (gas phase, 298.15 K, some bonds left out, machine-learned potential, ±0.02 eV)

**CC(=O)CCC(N)=O**

| bond | radicals formed | bond dissociation enthalpy (eV) |
| --- | --- | --- |
| N-H | CC(=O)CCC([NH])=O + hydrogen atom, [H] | 4.861 |
| C-N | CC(=O)CC[C]=O + amino radical, [NH2] | 4.330 |
| C-H | [CH2]C(=O)CCC(N)=O + hydrogen atom, [H] | 4.182 |
| C-H | CC(=O)C[CH]C(N)=O + hydrogen atom, [H] | 4.153 |
| C-H | CC(=O)[CH]CC(N)=O + hydrogen atom, [H] | 3.961 |
| C-C | [CH2]CC(C)=O + N[C]=O | 3.867 |
| C-C | methyl radical, [CH3] + NC(=O)CC[C]=O | 3.730 |
| C-C | acetyl radical, C[C]=O + [CH2]CC(N)=O | 3.718 |
| C-C | [CH2]C(C)=O + [CH2]C(N)=O | 3.595 |

**CN(C)CCO**

| bond | radicals formed | bond dissociation enthalpy (eV) |
| --- | --- | --- |
| O-H | CN(C)CC[O] + hydrogen atom, [H] | 4.560 |
| C-O | [CH2]CN(C)C + hydroxyl radical, [OH] | 4.163 |
| C-H | CN(C)C[CH]O + hydrogen atom, [H] | 4.049 |
| C-H | [CH2]N(C)CCO + hydrogen atom, [H] | 4.048 |
| C-H | CN(C)[CH]CO + hydrogen atom, [H] | 4.012 |
| C-N | C[N]C + [CH2]CO | 3.538 |
| C-C | [CH2]N(C)C + [CH2]O | 3.482 |
| C-N | methyl radical, [CH3] + C[N]CCO | 3.395 |

**NCc1ccncn1**

| bond | radicals formed | bond dissociation enthalpy (eV) |
| --- | --- | --- |
| C-H | NCc1[c]cncn1 + hydrogen atom, [H] | 4.947 |
| C-H | NCc1ccn[c]n1 + hydrogen atom, [H] | 4.706 |
| C-H | NCc1c[c]ncn1 + hydrogen atom, [H] | 4.626 |
| N-H | [NH]Cc1ccncn1 + hydrogen atom, [H] | 4.321 |
| C-C | [CH2]N + [c]1ccncn1 | 4.007 |
| C-N | amino radical, [NH2] + [CH2]c1ccncn1 | 3.292 |
| C-H | N[CH]c1ccncn1 + hydrogen atom, [H] | 3.271 |

**NCCC(N)CO**

| bond | radicals formed | bond dissociation enthalpy (eV) |
| --- | --- | --- |
| O-H | NCCC(N)C[O] + hydrogen atom, [H] | 4.608 |
| N-H | [NH]CCC(N)CO + hydrogen atom, [H] | 4.374 |
| N-H | [NH]C(CO)CCN + hydrogen atom, [H] | 4.365 |
| C-H | NC[CH]C(N)CO + hydrogen atom, [H] | 4.279 |
| C-O | [CH2]C(N)CCN + hydroxyl radical, [OH] | 4.210 |
| C-H | N[CH]CC(N)CO + hydrogen atom, [H] | 4.075 |
| C-H | NCCC(N)[CH]O + hydrogen atom, [H] | 4.063 |
| C-H | NCC[C](N)CO + hydrogen atom, [H] | 3.902 |
| C-N | amino radical, [NH2] + [CH2]CC(N)CO | 3.770 |
| C-N | NCC[CH]CO + amino radical, [NH2] | 3.760 |
| C-C | [CH2]CN + N[CH]CO | 3.687 |
| C-C | [CH2]N + [CH2]C(N)CO | 3.593 |
| C-C | N[CH]CCN + [CH2]O | 3.591 |

**CCCC[N+](=O)[O-]**

| bond | radicals formed | bond dissociation enthalpy (eV) |
| --- | --- | --- |
| C-H | [CH2]CCC[N+](=O)[O-] + hydrogen atom, [H] | 4.406 |
| C-H | CC[CH]C[N+](=O)[O-] + hydrogen atom, [H] | 4.314 |
| C-H | C[CH]CC[N+](=O)[O-] + hydrogen atom, [H] | 4.300 |
| C-H | CCC[CH][N+](=O)[O-] + hydrogen atom, [H] | 4.183 |
| C-C | [CH2]CC + [CH2][N+](=O)[O-] | 3.946 |
| C-C | ethyl radical, [CH2]C + [CH2]C[N+](=O)[O-] | 3.925 |
| C-C | methyl radical, [CH3] + [CH2]CC[N+](=O)[O-] | 3.909 |
| C-N | [CH2]CCC + O=[N+][O-] | 2.708 |

**ClCC1CS1**

| bond | radicals formed | bond dissociation enthalpy (eV) |
| --- | --- | --- |
| C-H | ClCC1[CH]S1 + hydrogen atom, [H] | 4.418 |
| C-H | ClC[C]1CS1 + hydrogen atom, [H] | 4.340 |
| C-H | Cl[CH]C1CS1 + hydrogen atom, [H] | 4.113 |
| C-C | [CH2]Cl + [CH]1CS1 | 3.959 |

**C=CNCC1CCSC1**

| bond | radicals formed | bond dissociation enthalpy (eV) |
| --- | --- | --- |
| C-H | [CH]=CNCC1CCSC1 + hydrogen atom, [H] | 4.907 |
| C-H | C=[C]NCC1CCSC1 + hydrogen atom, [H] | 4.690 |
| C-N | vinyl radical, [CH]=C + [NH]CC1CCSC1 | 4.306 |
| C-H | C=CNCC1[CH]CSC1 + hydrogen atom, [H] | 4.294 |
| C-H | C=CNC[C]1CCSC1 + hydrogen atom, [H] | 4.221 |
| C-H | C=CNCC1[CH]SCC1 + hydrogen atom, [H] | 3.982 |
| C-H | C=CNCC1C[CH]SC1 + hydrogen atom, [H] | 3.963 |
| C-H | C=CN[CH]C1CCSC1 + hydrogen atom, [H] | 3.936 |
| N-H | C=C[N]CC1CCSC1 + hydrogen atom, [H] | 3.708 |
| C-C | [CH2]NC=C + [CH]1CCSC1 | 3.445 |
| C-N | C=C[NH] + [CH2]C1CCSC1 | 3.130 |

**CC(C)CC(O)CCN**

| bond | radicals formed | bond dissociation enthalpy (eV) |
| --- | --- | --- |
| O-H | CC(C)CC([O])CCN + hydrogen atom, [H] | 4.623 |
| C-H | [CH2]C(C)CC(O)CCN + hydrogen atom, [H] | 4.403 |
| N-H | CC(C)CC(O)CC[NH] + hydrogen atom, [H] | 4.391 |
| C-H | CC(C)CC(O)[CH]CN + hydrogen atom, [H] | 4.315 |
| C-H | CC(C)[CH]C(O)CCN + hydrogen atom, [H] | 4.278 |
| C-O | CC(C)C[CH]CCN + hydroxyl radical, [OH] | 4.217 |
| C-H | C[C](C)CC(O)CCN + hydrogen atom, [H] | 4.154 |
| C-H | CC(C)CC(O)C[CH]N + hydrogen atom, [H] | 3.947 |
| C-H | CC(C)C[C](O)CCN + hydrogen atom, [H] | 3.919 |
| C-C | CC(C)C[CH]O + [CH2]CN | 3.826 |
| C-C | isopropyl radical, C[CH]C + [CH2]C(O)CCN | 3.769 |
| C-C | methyl radical, [CH3] + C[CH]CC(O)CCN | 3.764 |
| C-N | [CH2]CC(O)CC(C)C + amino radical, [NH2] | 3.751 |
| C-C | [CH2]C(O)CC(C)C + [CH2]N | 3.657 |
| C-C | [CH2]C(C)C + NCC[CH]O | 3.609 |